Geometry (computed, isolated molecules, Å, at the energy minimum):

28
C13H12N2O
H -2.8727 2.1307 -2.1944
O -0.5669 -1.8800 -1.8422
H -1.1992 3.3211 1.5627
N -1.8361 -2.1305 0.0143
H 2.1753 0.9615 -1.0560
H -1.9329 -1.8866 0.9822
C 2.6712 -1.6016 1.9257
C 0.5249 -1.7207 0.2692
H 3.5182 -1.5702 2.5992
C -0.0315 1.9467 0.4048
C 1.2807 0.3374 -1.0274
C -0.6594 -1.8973 -0.6287
C -0.9674 1.2774 -1.7030
H 3.3045 0.1074 0.7938
H 0.0305 -3.4179 1.4843
H -2.6641 -2.1559 -0.5542
C -2.1666 2.8199 -0.2889
H 0.7637 1.8925 1.1383
H -3.0283 3.4451 -0.1028
C -1.1388 2.7496 0.6471
H -0.9082 0.6866 -2.6069
C 2.5503 -0.6593 0.9094
C 1.4620 -0.7029 0.0473
C 0.0675 1.2047 -0.7739
C 0.7368 -2.6140 1.3158
C -2.0777 2.0826 -1.4634
N 1.7864 -2.5740 2.1412
H 1.1778 -0.1523 -1.9934
SMILES: NC(=O)c1cnccc1Cc1ccccc1

30
C9H16N2O2S
C 1.4522 1.3166 -1.3688
S -2.9404 -0.0474 0.8819
H -0.4028 0.9518 -2.4105
H -0.7705 -1.0295 -0.8863
C 1.7624 -0.1451 -1.0720
N 3.2463 -0.2929 -0.8893
H 0.1452 -1.0964 2.7389
H -2.7120 2.0607 -0.2648
H 1.2712 -1.6913 0.3587
C -0.7659 -0.5379 2.5253
N -1.4234 -2.3671 1.1124
C -2.3126 1.0607 -0.4192
C -0.0540 1.5085 -1.5352
H -1.9743 -2.6512 0.3124
H -1.5028 -0.7676 3.2946
H 1.5356 -0.7717 -1.9321
C -1.3117 -0.9262 1.1595
H -1.8935 -2.7170 1.9372
H 1.9831 1.6319 -2.2675
H 1.8176 1.9204 -0.5362
C 1.0457 -0.6401 0.1755
O 3.8584 -0.9372 -1.7278
C -0.7965 1.0110 -0.3026
O 3.7486 0.2529 0.0816
C -0.4514 -0.4423 -0.0141
H -0.5586 0.5284 2.5789
H -0.4913 1.6150 0.5590
H -2.6347 0.7011 -1.3970
H 1.4033 -0.0594 1.0264
H -0.2730 2.5611 -1.7188
SMILES: C[C@@]1(N)SC[C@@H]2CC[C@@H]([N+](=O)[O-])C[C@H]21

34
C13H17NO3
C 0.1424 0.8215 -1.2822
H -2.9635 2.2835 -1.7360
H -1.2503 4.8714 -0.2725
C 1.0297 -2.4973 -0.2236
O 3.9972 -4.4542 1.8126
H 0.4832 -2.9756 -1.0254
H -3.0860 -0.0299 -1.1181
C -0.3807 -0.4383 -0.5846
O -1.4499 4.1609 -0.8831
H -1.1539 0.5295 1.1789
H -2.6868 3.2131 0.4915
H 2.9987 -0.8136 2.6384
H -0.9907 2.7139 0.5270
H -1.3427 0.8983 -2.8255
H 0.5945 1.4858 -0.5408
C 2.0321 -3.2016 0.4315
C -0.9756 1.5467 -2.0248
H 1.2069 0.4324 1.4622
H -0.7808 -1.1012 -1.3598
C -2.6495 0.6500 -0.3817
C 2.4377 -1.2670 1.8365
C 0.7136 -1.1856 0.1314
C -2.1524 1.8986 -1.1128
C 1.4323 -0.5841 1.1696
H -0.5931 2.4521 -2.4937
H 2.2824 -4.2164 0.1657
H 0.9383 0.5492 -1.9777
N 3.7817 -3.3002 2.1535
H -3.4496 0.9136 0.3137
H -1.9266 -0.9975 0.8137
O 4.3882 -2.7110 3.0368
C -1.8117 3.0084 -0.1333
C 2.7201 -2.5697 1.4534
C -1.5351 -0.0854 0.3593
SMILES: O=[N+]([O-])c1ccc([C@H]2CC[C@@H](CO)CC2)cc1

22
C7H11NO3
O -2.1494 3.6290 0.2392
H 4.6886 -1.4977 -0.3834
N 4.2166 -2.3358 -0.0785
C -3.1011 1.8673 -1.0485
O 0.2539 -1.9173 -0.7313
C 0.8506 -1.1199 -0.0464
H -3.8242 1.1300 -0.6992
H 2.3544 -3.2321 -0.0878
C 2.8448 -2.3231 -0.4233
H -2.4187 1.3539 -1.7269
H 0.8989 0.6944 1.1972
H -3.6045 2.6677 -1.5806
H -1.0990 2.0082 1.7899
C 0.2458 0.0553 0.6193
H 4.3527 -2.4407 0.9157
C -1.7579 1.4561 1.1239
H -2.6107 1.0925 1.7064
H 2.7186 -2.2248 -1.4976
C -1.0610 0.2926 0.4985
O 2.1657 -1.1937 0.2054
C -2.3212 2.4396 0.1055
H -1.6429 -0.4016 -0.0975
SMILES: CC(=O)C/C=C/C(=O)OCN

26
C9H8F3NO3S2
N 1.1936 3.9104 -1.3375
H 3.3181 0.0642 0.0022
O -2.0122 -2.2286 0.7916
H 0.3648 -1.3605 1.8251
F -3.3317 -0.7140 1.5719
C 2.4052 0.6439 -0.0251
H -0.8340 0.4846 0.9553
C -3.1138 -1.5050 0.5368
C 0.0398 2.1182 -0.1178
O 2.2459 4.3241 -1.8016
H 2.1356 -1.3508 1.8319
H -1.1985 -3.9681 0.1592
C 0.0674 0.8765 0.5056
C 1.2491 -1.2131 1.2105
C -1.5510 -3.0480 -0.2933
C 2.3992 1.8826 -0.6449
H -2.3613 -3.2520 -0.9921
H -0.8622 2.7067 -0.1727
S 1.3702 -2.5955 0.0173
F -4.1918 -2.2722 0.3548
S -0.2081 -2.2929 -1.2230
C 1.2438 0.1323 0.5589
F -2.9933 -0.7486 -0.5575
H 3.2861 2.2987 -1.0954
O 0.1294 4.5097 -1.3799
C 1.2097 2.5976 -0.6804
SMILES: O=[N+]([O-])c1ccc(CSSCOC(F)(F)F)cc1

38
C13H20N4O
H -0.8820 2.6008 0.6583
C -2.0494 0.7893 0.4492
H 1.8803 -1.2818 2.7789
H -1.0179 1.9356 -1.7497
C 4.2511 -1.2350 0.2508
H 1.0017 -1.8386 0.5400
C -3.6294 1.1138 -1.5274
C -5.2044 -0.4331 -1.8560
C -1.7840 2.5496 -1.2756
H -2.6242 2.8571 0.6712
H 4.2879 -1.7551 2.3503
H 2.9139 -2.1760 -1.1425
H 2.3724 0.7225 -0.3573
H 4.6583 -0.2357 0.4341
N -4.6713 0.7327 -2.2342
O -3.0497 2.2538 -1.8975
N -3.7743 -0.7987 -0.1324
N -4.8040 -1.2248 -0.8699
N -0.8656 0.0128 0.0931
H -1.1598 -0.9491 -0.0375
H 5.0926 -1.8768 -0.0139
C -3.1884 0.3475 -0.4258
H -2.3478 0.6165 1.4919
H -6.0585 -0.7841 -2.4178
H 3.2541 -2.7760 1.3662
H 0.5092 1.0674 1.2561
H 2.6988 0.1272 2.1196
H 1.3289 -0.2791 -1.3539
H 3.7345 -0.7708 -1.7972
C 1.3634 -0.8196 0.7332
C 2.0458 -0.3094 -0.5337
H -1.6066 3.5960 -1.5017
C 0.1693 0.0370 1.1227
C -1.8209 2.2793 0.2104
C 3.5784 -1.7426 1.5216
H -0.2231 -0.2984 2.0943
C 2.3664 -0.8901 1.8825
C 3.2539 -1.1644 -0.9004
SMILES: c1nnc2c(n1)OCC[C@@H]2NCC1CCCCC1